Calculated positions (Å), relaxed positions (Å), forces (eV/Å, ±0.009) and work on the way back, half of force times distance (eV), a distorted molecule. Atoms in the order of the SMILES, hydrogens last

C[Si](C)(C)[C@H](N[N+](=O)[O-])C(=O)O

C1: at (0.256, -1.600, 1.813); relaxed (0.271, -1.592, 1.819); force (-0.389, 0.582, -0.231); work (-0.001)
Si2: at (0.818, -0.424, 0.435); relaxed (0.801, -0.414, 0.482); force (-0.635, 0.393, 1.213); work (0.036)
C3: at (2.122, -1.162, -0.627); relaxed (2.113, -1.157, -0.605); force (0.108, -0.144, 0.585); work (0.006)
C4: at (1.336, 1.246, 1.177); relaxed (1.349, 1.215, 1.202); force (0.085, -1.211, 1.350); work (0.036)
C5: at (-0.698, -0.061, -0.648); relaxed (-0.710, -0.054, -0.648); force (-0.671, 0.376, -0.344); work (0.005)
N6: at (-0.335, 1.000, -1.595); relaxed (-0.314, 0.982, -1.576); force (0.491, -0.642, 1.401); work (0.024)
N7: at (-1.292, 1.327, -2.550); relaxed (-1.272, 1.317, -2.548); force (0.881, -0.379, 0.954); work (0.012)
O8: at (-1.139, 2.417, -3.023); relaxed (-1.138, 2.410, -3.060); force (-0.472, 0.994, -0.883); work (0.013)
O9: at (-2.085, 0.463, -2.826); relaxed (-2.103, 0.475, -2.822); force (-0.725, -0.194, -0.484); work (0.004)
C10: at (-1.954, 0.315, 0.140); relaxed (-1.930, 0.343, 0.134); force (1.559, 2.815, -0.907); work (0.061)
O11: at (-2.264, 1.483, 0.325); relaxed (-2.260, 1.482, 0.345); force (0.056, -1.036, -0.042); work (0.000)
O12: at (-2.597, -0.702, 0.602); relaxed (-2.592, -0.722, 0.617); force (-0.805, -1.851, 0.584); work (0.021)
H13: at (-0.483, -1.104, 2.481); relaxed (-0.456, -1.139, 2.492); force (0.553, -0.298, -0.384); work (0.011)
H14: at (1.130, -1.887, 2.398); relaxed (1.137, -1.892, 2.412); force (-0.089, -0.112, 0.085); work (0.001)
H15: at (-0.231, -2.492, 1.400); relaxed (-0.179, -2.493, 1.400); force (0.213, 0.140, 0.124); work (0.005)
H16: at (3.009, -1.343, -0.021); relaxed (3.026, -1.340, -0.035); force (0.122, 0.080, -0.080); work (0.002)
H17: at (1.811, -2.119, -1.023); relaxed (1.786, -2.109, -1.024); force (-0.100, -0.127, -0.262); work (0.001)
H18: at (2.353, -0.468, -1.414); relaxed (2.359, -0.491, -1.432); force (0.245, 0.128, -0.502); work (0.004)
H19: at (0.515, 1.771, 1.709); relaxed (0.522, 1.730, 1.693); force (0.446, -0.334, -0.464); work (0.012)
H20: at (2.135, 1.020, 1.940); relaxed (2.129, 1.055, 1.948); force (-0.669, 0.352, -0.690); work (0.005)
H21: at (1.770, 1.871, 0.428); relaxed (1.763, 1.880, 0.443); force (0.297, 0.626, -0.453); work (-0.002)
H22: at (-0.920, -0.972, -1.190); relaxed (-0.921, -0.968, -1.199); force (0.008, -0.173, -0.252); work (0.001)
H23: at (-0.049, 1.855, -1.115); relaxed (-0.038, 1.859, -1.155); force (-0.262, -0.167, -0.466); work (0.008)
H24: at (-3.352, -0.389, 1.105); relaxed (-3.340, -0.375, 1.119); force (-0.249, 0.181, 0.147); work (0.001)

Sum of the work: 0.264 eV. Energy above the relaxed shape: 0.261 eV